## Calculated electron affinities of radicals (isolated molecules, 298.15 K, ±1.8 kJ/mol)

radical: anion, electron affinity (kJ/mol)
- C[C](F)S(C)=O: C[C-](F)S(C)=O, 150.8
- [CH2]S(=O)C(C)F: [CH2-]S(=O)C(C)F, 191.2